Distorted molecules: calculated positions (Å) and forces (eV/Å, ±0.009); atoms in the order of the SMILES, hydrogens last

COC(=O)N[C@@H](CO)C(=O)O:

Energy above the relaxed shape: 10.321 eV

atom x y z Fx Fy Fz
C1 -2.214 2.425 -0.735 -0.185 6.313 -6.884
O2 -0.887 2.139 -0.550 1.907 -4.328 1.835
C3 -0.806 0.724 -0.417 1.114 -3.342 -3.356
O4 -1.688 -0.005 -0.939 -0.108 0.775 1.650
N5 0.389 0.024 -0.137 -6.218 30.452 2.789
C6 0.772 -1.056 -0.187 2.357 -19.900 -1.854
C7 2.213 -1.143 -0.070 5.341 -0.099 0.180
O8 2.696 -0.417 1.139 1.041 3.159 -7.139
C9 -0.010 -1.842 1.073 17.207 2.387 -6.973
O10 0.565 -2.256 1.943 8.715 -3.917 8.271
O11 -1.098 -1.881 1.140 -25.452 2.712 -5.286
H12 -2.606 2.213 -1.915 1.354 0.382 2.985
H13 -2.924 1.979 -0.201 -2.265 -1.748 2.887
H14 -2.213 3.645 -0.707 -0.434 -3.062 0.344
H15 1.063 1.064 0.344 -1.547 -4.499 -1.454
H16 0.428 -1.525 -1.232 0.679 0.051 1.681
H17 2.603 -2.199 -0.009 -0.731 1.030 -0.069
H18 2.824 -0.636 -0.995 -1.836 -1.009 2.237
H19 2.499 -0.889 1.840 -1.747 -3.905 5.261
H20 -1.538 -1.368 0.207 0.809 -1.453 2.894

C#CCc1ccnc([C@@H]2CO2)n1:

Energy above the relaxed shape: 5.585 eV

atom x y z Fx Fy Fz
C1 0.717 -1.968 3.907 -4.145 2.337 -6.478
C2 0.058 -1.572 2.925 1.737 0.848 1.190
C3 -0.660 -0.896 1.697 -0.416 -5.950 3.167
C4 0.146 -0.391 0.576 1.606 -1.013 5.075
C5 1.557 -0.269 0.726 -1.371 -5.181 9.696
C6 2.116 0.190 -0.260 8.786 5.815 -7.817
N7 1.475 0.797 -1.340 8.668 0.526 -0.528
C8 0.306 0.704 -1.388 -11.790 -3.266 0.586
C9 -0.673 1.046 -2.515 14.587 3.605 -0.435
C10 -1.892 1.496 -2.435 -10.126 6.429 1.520
O11 -1.611 0.375 -3.053 -2.258 -7.886 -3.726
N12 -0.470 0.050 -0.381 -2.229 2.070 -4.443
H13 1.195 -2.201 4.727 2.106 -1.275 3.608
H14 -1.259 -1.866 1.480 0.836 1.397 -0.990
H15 -1.481 -0.383 2.117 -0.434 1.734 0.075
H16 2.225 -0.696 1.781 -2.466 1.302 -3.523
H17 3.312 0.413 -0.391 -3.047 -0.998 0.742
H18 0.041 1.593 -3.280 -1.340 -0.783 1.034
H19 -2.268 2.281 -3.164 0.549 -0.476 1.299
H20 -2.576 1.289 -1.591 0.746 0.768 -0.054

O=C1OC[C@@H](C(F)(F)F)[C@@H]1Oc1ccccc1:

Energy above the relaxed shape: 0.470 eV

atom x y z Fx Fy Fz
O1 2.225 1.623 -0.828 -0.116 -1.369 -0.518
C2 1.846 0.565 -1.279 -0.407 1.859 0.587
O3 2.400 -0.048 -2.333 0.189 0.022 -0.010
C4 1.671 -1.235 -2.654 0.055 -0.155 -1.018
C5 0.290 -1.058 -2.023 0.661 -0.529 0.649
C6 -0.354 -2.365 -1.673 0.973 -0.399 -0.273
F7 -0.496 -3.104 -2.766 -0.156 -0.384 -0.696
F8 -1.534 -2.189 -1.150 -1.035 0.094 0.679
F9 0.384 -3.115 -0.827 -0.112 0.424 0.081
C10 0.588 -0.200 -0.816 0.496 0.660 0.037
O11 -0.481 0.673 -0.487 0.794 -1.258 -2.003
C12 -0.657 0.940 0.799 -0.250 1.184 2.766
C13 -2.013 1.184 1.195 2.274 -0.166 0.513
C14 -2.253 1.555 2.499 -2.102 0.333 0.262
C15 -1.208 1.679 3.417 -2.269 0.638 1.458
C16 0.055 1.451 3.072 3.179 -0.646 -2.151
C17 0.409 1.108 1.715 -3.025 0.071 1.148
H18 1.642 -1.325 -3.763 -0.022 0.088 0.874
H19 2.213 -2.081 -2.245 -0.035 -0.204 0.069
H20 -0.364 -0.555 -2.698 -0.527 0.509 -0.397
H21 0.918 -0.792 0.049 -0.386 -0.046 -0.054
H22 -2.753 1.065 0.456 -0.876 -0.058 -0.593
H23 -3.329 1.768 2.826 1.756 -0.355 -0.483
H24 -1.419 1.994 4.442 -0.092 -0.163 -0.357
H25 0.869 1.576 3.786 -0.259 -0.050 -0.155
H26 1.408 0.998 1.433 1.292 -0.103 -0.418

C=CCCC[Si](C)(C)C:

Energy above the relaxed shape: 0.512 eV

atom x y z Fx Fy Fz
C1 -1.081 2.417 -3.719 -0.007 -0.007 0.007
C2 -0.255 1.487 -3.240 0.003 -0.007 -0.026
C3 -0.675 0.346 -2.368 0.012 0.093 -0.077
C4 -0.021 0.393 -0.988 -1.092 -0.304 0.444
C5 -0.566 -0.778 -0.083 8.579 -0.319 -1.025
Si6 0.320 -0.769 1.621 -0.724 -0.015 -0.341
C7 -0.166 0.799 2.516 0.083 0.015 0.065
C8 2.184 -0.858 1.492 -0.058 -0.009 -0.229
C9 -0.312 -2.251 2.568 0.070 -0.030 0.093
H10 -2.142 2.381 -3.509 0.001 0.000 -0.002
H11 -0.723 3.231 -4.331 0.009 0.012 -0.008
H12 0.804 1.555 -3.469 -0.001 0.003 -0.001
H13 -0.409 -0.601 -2.846 0.001 -0.003 0.000
H14 -1.762 0.352 -2.257 0.033 0.007 -0.007
H15 1.066 0.402 -1.110 -0.079 -0.313 0.232
H16 -0.282 1.340 -0.510 0.032 0.093 -0.075
H17 -1.526 -0.785 0.007 -5.923 -0.013 0.348
H18 -0.174 -1.722 -0.588 -0.876 0.771 0.560
H19 0.232 0.806 3.532 0.000 0.027 0.015
H20 -1.251 0.896 2.584 -0.008 -0.016 -0.008
H21 0.216 1.684 2.005 -0.004 0.002 0.001
H22 2.642 -0.896 2.481 -0.071 0.005 0.010
H23 2.499 -1.749 0.946 0.011 0.008 0.006
H24 2.590 0.012 0.973 0.010 -0.005 0.006
H25 0.099 -2.280 3.579 -0.006 -0.025 0.015
H26 -1.400 -2.229 2.652 0.006 0.015 -0.006
H27 -0.037 -3.184 2.071 -0.001 0.014 0.000